Enthalpies of homolysis of CC(=O)Nc1nc(S)cc(C(C)C)n1, computed (isolated molecules, 298.15 K, ±0.6 kcal/mol):

bond	radicals formed	enthalpy of homolysis (kcal/mol)
C-H	CC(=O)Nc1nc(S)[c]c(C(C)C)n1 + hydrogen atom ([H])	116.0
C-N	CC([NH])=O + CC(C)c1cc(S)n[c]n1	112.8
N-H	CC(=O)[N]c1nc(S)cc(C(C)C)n1 + hydrogen atom ([H])	106.8
C-H	[CH2]C(C)c1cc(S)nc(NC(C)=O)n1 + hydrogen atom ([H])	102.7
C-C	CC(=O)Nc1n[c]cc(S)n1 + isopropyl radical (C[CH]C)	99.8
C-H	[CH2]C(=O)Nc1nc(S)cc(C(C)C)n1 + hydrogen atom ([H])	98.1
C-N	acetyl radical (C[C]=O) + CC(C)c1cc(S)nc([NH])n1	92.5
S-H	CC(=O)Nc1nc([S])cc(C(C)C)n1 + hydrogen atom ([H])	89.0
C-C	methyl radical ([CH3]) + CC(C)c1cc(S)nc(N[C]=O)n1	88.7
C-H	C[C](C)c1cc(S)nc(NC(C)=O)n1 + hydrogen atom ([H])	87.2
C-S	CC(=O)Nc1n[c]cc(C(C)C)n1 + sulfanyl radical ([SH])	85.8
C-C	C[CH]c1cc(S)nc(NC(C)=O)n1 + methyl radical ([CH3])	78.1